## Computed electron affinities of radicals (isolated molecules, 298.15 K, ±0.6 kcal/mol)

radical: anion | electron affinity (kcal/mol)
CC(=O)OCC=CC(=O)CC[NH]: CC(=O)OCC=CC(=O)CC[NH-] | 30.9
CC(=O)OCC=CC(=O)[CH]N(C)C: CC(=O)OCC=CC(=O)[CH-]N(C)C | 34.1
CC(=O)OCC=CC(=O)[CH]C1CC1: CC(=O)OCC=CC(=O)[CH-]C1CC1 | 45.7
[CH2]C(=O)OCC=CC(=O)CC1CC1: [CH2-]C(=O)OCC=CC(=O)CC1CC1 | 48.6
[CH2]C(=O)OCC=CC(=O)CN(C)C: [CH2-]C(=O)OCC=CC(=O)CN(C)C | 48.8
[CH2]C(=O)OCC=CC(=O)CCN: [CH2-]C(=O)OCC=CC(=O)CCN | 48.9
[CH2]C(=O)OCC=CC(=O)CC(C)(C)C: [CH2-]C(=O)OCC=CC(=O)CC(C)(C)C | 49.1
CC(=O)OCC=CC(=O)[CH]F: CC(=O)OCC=CC(=O)[CH-]F | 49.8
[CH2]C(=O)OCC=CC(=O)CF: [CH2-]C(=O)OCC=CC(=O)CF | 49.8
[CH2]C(=O)OCC=CC(=O)COC(C)=O: [CH2-]C(=O)OCC=CC(=O)COC(C)=O | 50.1
CC(=O)O[CH]C(=O)C=CCCc1ccccc1: CC(=O)O[CH-]C(=O)C=CCCc1ccccc1 | 50.3
[CH2]C(=O)OCC(=O)C=CCOC(C)=O: [CH2-]C(=O)OCC(=O)C=CCOC(C)=O | 50.7
CC(=O)OCC=CC(=O)[CH]C(C)(C)C: CC(=O)OCC=CC(=O)[CH-]C(C)(C)C | 51.2
CC(=O)O[CH]C(=O)C=CCOC(C)=O: CC(=O)O[CH-]C(=O)C=CCOC(C)=O | 51.3
CC(=O)O[CH]C(=O)C=CCF: CC(=O)O[CH-]C(=O)C=CCF | 52.3
[CH2]C(=O)OCC=CC(=O)CC=O: [CH2-]C(=O)OCC=CC(=O)CC=O | 52.4
[CH2]C(=O)OCC=CC(=O)CC(F)(F)F: [CH2-]C(=O)OCC=CC(=O)CC(F)(F)F | 52.5
[CH2]C(=O)OCC(=O)C=CCCc1ccccc1: [CH2-]C(=O)OCC(=O)C=CCCc1ccccc1 | 52.5
[CH2]C(=O)OCC(=O)C=CCF: [CH2-]C(=O)OCC(=O)C=CCF | 52.8
[CH2]C(=O)OCC(=O)C=CCN: [CH2-]C(=O)OCC(=O)C=CCN | 53.1
CC(=O)OCC=CC(=O)[CH]CN: CC(=O)OCC=CC(=O)[CH-]CN | 54.0
[CH2]C(=O)OCC=CC(=O)CC#N: [CH2-]C(=O)OCC=CC(=O)CC#N | 55.1
CC(=O)OCC=CC(=O)[CH]C(F)(F)F: CC(=O)OCC=CC(=O)[CH-]C(F)(F)F | 70.7
CC(=O)OCC=CC(=O)[CH]C#N: CC(=O)OCC=CC(=O)[CH-]C#N | 70.9
CC(=O)OCC=CC(=O)[CH]C=O: CC(=O)OCC=CC(=O)[CH-]C=O | 72.6